## Computed vibrations (isolated molecules, harmonic)

### CC(=O)C[C@H]1C=CC1, C7H10O

Frequencies (harmonic, cm-1): 45, 83, 102, 146, 209, 334, 343, 462, 483, 591, 720, 798, 837, 866, 883, 928, 943, 966, 978, 1010, 1060, 1079, 1141, 1165, 1183, 1205, 1234, 1248, 1311, 1352, 1389, 1405, 1452, 1475, 1483, 1487, 1606, 1774, 3014, 3044, 3048, 3051, 3078, 3102, 3115, 3161, 3192, 3221
Zero-point energy: 95.5 kcal/mol
Entropy at 298.15 K (vibrations below 60 cm^-1 counted as 60): 381.8 J/(mol K)
Rotational constants (GHz): 5.122, 1.175, 1.068

### CC(=O)N[C@H]1CCC[C@H](CCC[C@H]2C[C@@H]2C#N)CC1, C16H26N2O

Frequencies (harmonic, cm-1): 17, 23, 34, 46, 51, 59, 75, 92, 114, 132, 147, 177, 188, 214, 217, 252, 286, 308, 320, 326, 372, 387, 393, 413, 430, 468, 486, 520, 540, 554, 575, 635, 656, 736, 746, 798, 809, 827, 835, 864, 892, 907, 919, 930, 941, 966, 995, 1007, 1026, 1047, 1052, 1058, 1069, 1075, 1076, 1082, 1088, 1109, 1112, 1120, 1130, 1146, 1171, 1189, 1204, 1219, 1226, 1236, 1254, 1267, 1271, 1292, 1300, 1314, 1328, 1335, 1344, 1347, 1356, 1359, 1372, 1391, 1401, 1402, 1405, 1410, 1413, 1421, 1448, 1478, 1484, 1487, 1488, 1492, 1494, 1496, 1500, 1504, 1509, 1512, 1546, 1740, 2290, 2993, 2997, 3004, 3013, 3016, 3022, 3024, 3026, 3033, 3040, 3051, 3053, 3055, 3056, 3068, 3071, 3078, 3081, 3094, 3134, 3152, 3154, 3164, 3184, 3249, 3648
Zero-point energy: 251.6 kcal/mol
Entropy at 298.15 K (vibrations below 60 cm^-1 counted as 60): 627.6 J/(mol K)
Rotational constants (GHz): 0.686, 0.114, 0.102

### O=[N+]([O-])c1cccc(Cc2ccccc2)n1, C12H10N2O2

Frequencies (harmonic, cm-1): 15, 21, 35, 55, 161, 174, 182, 252, 295, 379, 402, 410, 436, 465, 506, 534, 573, 624, 629, 683, 710, 741, 755, 766, 820, 828, 856, 862, 909, 931, 946, 958, 991, 1009, 1011, 1015, 1018, 1051, 1092, 1106, 1159, 1167, 1174, 1199, 1202, 1224, 1270, 1312, 1322, 1345, 1370, 1382, 1458, 1482, 1489, 1496, 1532, 1608, 1610, 1634, 1652, 1662, 3063, 3118, 3169, 3179, 3188, 3195, 3197, 3208, 3210, 3252
Zero-point energy: 125.4 kcal/mol
Entropy at 298.15 K (vibrations below 60 cm^-1 counted as 60): 475.3 J/(mol K)
Rotational constants (GHz): 1.044, 0.307, 0.264